One bond to hydrogen stretched or pressed, computed positions (Å) and forces (eV/Å, ±0.009). Atoms in the order of the SMILES, hydrogens last

molecule	bond	relaxed length (Å)	length (Å)	force on H, away from its neighbour (eV/Å)	energy above the relaxed shape (eV)
O=[N+]([O-])C/C(O)=C/Br	C4–H9	1.08	1.41	-4.66	1.02
O[C@H]1CC[C@H](Oc2ccccc2)C1	O1–H14	0.96	1.16	-5.20	0.62

O=[N+]([O-])C/C(O)=C/Br:

{"atoms": ["O", "N", "O", "C", "C", "O", "C", "Br", "H", "H", "H", "H"],
 "positions": [[-0.41, -1.43, 1.62], [0.57, -1.53, 0.92], [1.54, -2.25, 1.13], [0.6, -0.74, -0.37], [-0.04, 0.59, -0.19], [0.67, 1.38, 0.64], [-1.18, 0.92, -0.8], [-1.94, 2.61, -0.55], [-0.09, -1.53, -1.31], [1.65, -0.66, -0.64], [0.19, 2.21, 0.76], [-1.72, 0.24, -1.43]],
 "forces": [[-0.01, 0.03, 0.04], [-0.13, -0.12, -0.25], [0.02, 0.04, -0.01], [-1.88, -2.22, -2.51], [-0.19, -0.13, -0.18], [0.05, -0.07, 0.0], [-0.08, 0.04, -0.02], [0.01, 0.01, 0.0], [2.3, 2.59, 3.11], [-0.1, -0.17, -0.19], [-0.01, -0.01, -0.01], [0.02, 0.01, 0.02]]}

O[C@H]1CC[C@H](Oc2ccccc2)C1:

{"atoms": ["O", "C", "C", "C", "C", "O", "C", "C", "C", "C", "C", "C", "C", "H", "H", "H", "H", "H", "H", "H", "H", "H", "H", "H", "H", "H", "H"],
 "positions": [[-0.34, 3.8, 1.18], [0.45, 2.7, 1.61], [-0.41, 1.55, 2.11], [-0.98, 0.97, 0.81], [0.2, 1.02, -0.16], [0.96, -0.19, -0.12], [0.45, -1.28, -0.74], [1.22, -2.44, -0.65], [0.8, -3.61, -1.26], [-0.4, -3.65, -1.97], [-1.17, -2.5, -2.05], [-0.76, -1.31, -1.45], [1.13, 2.13, 0.37], [-0.93, 4.2, 2.1], [1.18, 3.03, 2.36], [0.22, 0.81, 2.6], [-1.18, 1.87, 2.81], [-1.37, -0.04, 0.92], [-1.78, 1.61, 0.44], [-0.11, 1.21, -1.19], [2.15, -2.4, -0.1], [1.41, -4.5, -1.18], [-0.73, -4.56, -2.44], [-2.1, -2.51, -2.6], [-1.38, -0.43, -1.52], [1.3, 2.92, -0.36], [2.08, 1.68, 0.63]],
 "forces": [[-2.6, 1.85, 3.83], [-0.07, 0.04, 0.3], [0.03, -0.02, -0.01], [-0.03, 0.01, 0.01], [0.01, 0.01, -0.01], [0.01, 0.02, 0.01], [-0.04, -0.01, -0.01], [-0.01, -0.04, -0.03], [0.0, 0.05, 0.01], [0.01, -0.02, 0.0], [-0.01, 0.0, 0.0], [0.05, 0.0, 0.02], [-0.04, 0.01, -0.05], [2.69, -1.88, -4.03], [0.0, -0.03, -0.01], [0.01, -0.03, 0.01], [0.01, 0.01, -0.01], [0.0, -0.01, 0.0], [0.01, 0.0, 0.0], [0.0, 0.0, 0.0], [0.01, 0.0, 0.01], [0.01, -0.01, 0.0], [0.0, 0.01, 0.0], [0.0, 0.0, 0.0], [-0.02, 0.02, 0.0], [0.01, 0.01, -0.03], [-0.02, 0.03, 0.01]]}